Bonds broken and formed (calculated, isolated molecules, 298.15 K, bond dissociation enthalpies in kcal/mol, ±0.6 kcal/mol)

COC1C(=O)NC(=O)C1N(C)C + C → CN(C)C + COC1CC(=O)NC1=O; broken N-C in COC1C(=O)NC(=O)C1N(C)C 74.4, C-H in C 104.7; formed N-C in CN(C)C 78.8, C-H in COC1CC(=O)NC1=O 97.1; ΔH 179.1 - 175.9 = 3.2 kcal/mol

COCC1C(=O)NC(=O)C1C1CCC1 + OO → O=C1NC(=O)C(C2CCC2)C1CO + COO; broken C-O in COCC1C(=O)NC(=O)C1C1CCC1 87.4, O-O in OO 50.1; formed C-O in O=C1NC(=O)C(C2CCC2)C1CO 96.5, O-O in COO 44.1; ΔH 137.5 - 140.6 = -3.1 kcal/mol